# Enthalpies of homolysis (calculated, isolated molecules, 298.15 K, some bonds left out, ±2 kJ/mol)

## NN1CCOC(Cl)C1

bond: radicals formed | enthalpy of homolysis (kJ/mol)
N-N: [NH2] (amino radical) + ClC1C[N]CCO1 | 269
N-H: [NH]N1CCOC(Cl)C1 + [H] (hydrogen atom) | 344
C-Cl: NN1C[CH]OCC1 + [Cl] (chlorine atom) | 351
C-H: NN1[CH]COC(Cl)C1 + [H] (hydrogen atom) | 393
C-H: NN1CCO[C](Cl)C1 + [H] (hydrogen atom) | 403
C-H: NN1C[CH]OC(Cl)C1 + [H] (hydrogen atom) | 414

## NN1CCOC(F)C1

N-N: [NH2] (amino radical) + FC1C[N]CCO1 | 267
N-H: [NH]N1CCOC(F)C1 + [H] (hydrogen atom) | 343
C-H: NN1[CH]COC(F)C1 + [H] (hydrogen atom) | 392
C-H: NN1C[CH]OC(F)C1 + [H] (hydrogen atom) | 413
C-H: NN1CCO[C](F)C1 + [H] (hydrogen atom) | 414
C-F: NN1C[CH]OCC1 + [F] (fluorine atom) | 490

## NN1CCOC(S)C1

N-N: [NH2] (amino radical) + SC1C[N]CCO1 | 267
C-S: NN1C[CH]OCC1 + [SH] (sulfanyl radical) | 304
N-H: [NH]N1CCOC(S)C1 + [H] (hydrogen atom) | 344
S-H: NN1CCOC([S])C1 + [H] (hydrogen atom) | 365
C-H: NN1[CH]C(S)OCC1 + [H] (hydrogen atom) | 391
C-H: NN1CCO[C](S)C1 + [H] (hydrogen atom) | 393
C-H: NN1[CH]COC(S)C1 + [H] (hydrogen atom) | 393
C-H: NN1C[CH]OC(S)C1 + [H] (hydrogen atom) | 409

## O=C(O)C1CNCCO1

C-C: O=[C]O + [CH]1CNCCO1 | 371
C-H: O=C(O)C1[CH]NCCO1 + [H] (hydrogen atom) | 391
N-H: O=C(O)C1C[N]CCO1 + [H] (hydrogen atom) | 399
C-H: O=C(O)C1CNC[CH]O1 + [H] (hydrogen atom) | 409
C-O: O=[C]C1CNCCO1 + [OH] (hydroxyl radical) | 455
O-H: [O]C(=O)C1CNCCO1 + [H] (hydrogen atom) | 461

## O=C(O)N1CCOCC1

C-H: O=C(O)N1[CH]COCC1 + [H] (hydrogen atom) | 396
C-N: O=[C]O + C1COCC[N]1 | 404
C-H: O=C(O)N1C[CH]OCC1 + [H] (hydrogen atom) | 407
C-O: O=[C]N1CCOCC1 + [OH] (hydroxyl radical) | 452
O-H: [O]C(=O)N1CCOCC1 + [H] (hydrogen atom) | 454

## O=CC1CN(F)CCO1

F-N: O=CC1C[N]CCO1 + [F] (fluorine atom) | 297
C-C: [CH]=O (formyl radical) + FN1C[CH]OCC1 | 334
C-H: O=[C]C1CN(F)CCO1 + [H] (hydrogen atom) | 380
C-H: O=CC1[CH]N(F)CCO1 + [H] (hydrogen atom) | 407
C-H: O=CC1CN(F)[CH]CO1 + [H] (hydrogen atom) | 408
C-H: O=CC1CN(F)C[CH]O1 + [H] (hydrogen atom) | 409